# Conformers of OB(O)/C=C/C=C\C=C\Cc1ccccc1 (calculated, isolated molecules, atoms numbered as in the SMILES, hydrogens last, machine-learned potential, ±0.1 kcal/mol)

| conformer | shape | energy above the lowest (kcal/mol) |
| --- | --- | --- |
| 1 | H17-O1-B2-O3 179°; O1-B2-O3-H18 0°; O1-B2-C4-C5 -2°; C4-C5-C6-C7 180°; C6-C7-C8-C9 -180° | 0.00 |
| 2 | H17-O1-B2-O3 0°; O1-B2-O3-H18 0°; O1-B2-C4-C5 -179°; C4-C5-C6-C7 -180°; C6-C7-C8-C9 179° | 2.89 |
| 3 | H17-O1-B2-O3 -176°; O1-B2-O3-H18 -178°; O1-B2-C4-C5 16°; C4-C5-C6-C7 -179°; C6-C7-C8-C9 180° | 3.00 |
| 4 | H17-O1-B2-O3 -175°; O1-B2-O3-H18 -178°; O1-B2-C4-C5 20°; C4-C5-C6-C7 -178°; C6-C7-C8-C9 -179° | 5.21 |